Reaction enthalpies from bond strengths, calculated (isolated molecules, 298.15 K, bond dissociation enthalpies in kcal/mol, ±0.4 kcal/mol)

C=C(Br)C1CC1 + C -> C=C(C)Br + C1CC1: ΔH 4.5 kcal/mol
  broken: C-C in C=C(Br)C1CC1 109.5, C-H in C 104.7
  formed: C-C in C=C(C)Br 101.0, C-H in C1CC1 108.7

C=C(C#N)C1CC1 + O -> C=C(O)C#N + C1CC1: ΔH 13.6 kcal/mol
  broken: C-C in C=C(C#N)C1CC1 106.2, O-H in O 118.6
  formed: C-O in C=C(O)C#N 102.5, C-H in C1CC1 108.7